Calculated positions (Å) and forces (kcal/mol/Å, ±0.2), distorted molecules. Atoms in the order of the SMILES, hydrogens last

# C#CC/C=C\Cc1ccccc1

Energy above the relaxed shape: 185.8 kcal/mol

atom  x (Å)   y (Å)   z (Å)   Fx (kcal/mol/Å)  Fy (kcal/mol/Å)  Fz (kcal/mol/Å)
C1    2.247   -3.047  -1.252  107.5            -236.6           139.2
C2    1.739   -2.156  -1.699  -144.9           256.4            -188.7
C3    1.169   -0.952  -2.701  -38.9            -37.0            302.5
C4    1.615   0.214   -1.989  27.7             171.1            115.0
C5    0.990   1.226   -1.067  -20.0            -133.5           -129.7
C6    -0.463  1.071   -0.865  -27.9            114.8            -78.7
C7    -0.701  0.688   0.435   -119.8           71.4             95.9
C8    -1.721  1.419   1.167   3.9              143.0            19.8
C9    -1.962  1.345   2.521   69.9             -163.9           -49.3
C10   -1.519  0.082   3.056   88.8             -28.4            55.4
C11   -0.462  -0.754  2.463   -135.3           282.8            -153.1
C12   -0.267  -0.397  1.004   28.1             -95.0            117.7
H13   2.441   -3.937  -0.652  6.5              20.5             -16.4
H14   1.486   -1.040  -3.536  99.2             -30.4            -236.5
H15   0.142   -0.956  -2.678  -55.9            -12.9            -1.9
H16   2.675   0.475   -1.867  0.1              -20.3            -22.2
H17   1.356   2.075   -0.602  42.1             24.2             14.0
H18   -0.920  0.363   -1.483  -11.1            -21.3            -36.3
H19   -1.170  2.206   -1.066  52.9             -75.2            7.6
H20   -2.054  2.611   0.956   21.2             -75.9            -22.8
H21   -2.514  1.757   3.225   -66.6            74.2             45.8
H22   -1.612  -0.127  4.191   -10.6            9.1              -43.1
H23   -0.327  -1.597  2.768   50.7             -216.0           83.6
H24   0.178   -1.130  0.408   32.2             -21.4            -17.6

Bond to hydrogen, length, relaxed length, force on H away from its neighbour:
C1–H13 1.091 1.061 -24.6
C3–H14 0.897 1.091 258.1
C3–H15 1.027 1.088 55.9
C4–H16 1.098 1.082 -7.2
C5–H17 1.035 1.083 41.0
C6–H18 1.045 1.090 40.8
C6–H19 1.352 1.091 -91.9
C8–H20 1.255 1.082 -73.9
C9–H21 0.985 1.081 101.1
C10–H22 1.158 1.081 -43.0
C11–H23 0.907 1.081 236.5
C12–H24 1.044 1.084 38.8

# COC[C@@H]1CC[C@H](C2CCC2)C1

Energy above the relaxed shape: 107.7 kcal/mol

atom  x (Å)   y (Å)   z (Å)   Fx (kcal/mol/Å)  Fy (kcal/mol/Å)  Fz (kcal/mol/Å)
C1    3.093   2.631   -2.762  109.9            0.9              59.2
O2    2.148   2.698   -1.802  -62.1            -62.5            24.3
C3    1.464   1.392   -1.848  -138.9           134.6            10.4
C4    0.248   1.431   -0.735  132.8            -123.5           -40.0
C5    0.762   1.350   0.655   73.8             32.2             40.1
C6    -0.459  0.991   1.420   0.8              -68.0            71.1
C7    -1.167  -0.190  0.600   -34.2            85.0             -38.5
C8    -0.953  -1.597  1.062   -31.0            57.6             21.0
C9    -1.655  -2.611  0.230   -94.5            -39.3            45.0
C10   -1.919  -3.366  1.846   47.8             76.7             -63.9
C11   -1.569  -1.938  2.469   -137.9           -14.2            -144.7
C12   -0.550  0.152   -0.901  81.4             -48.7            147.6
H13   3.958   1.790   -2.509  -52.6            33.7             -25.8
H14   2.727   2.669   -3.732  -11.4            -10.4            -45.2
H15   3.617   3.536   -2.494  18.9             12.7             -23.5
H16   2.118   0.704   -1.622  75.0             -90.1            18.8
H17   0.934   1.343   -2.835  19.9             -10.7            12.9
H18   -0.254  2.249   -0.947  -62.2            90.9             -15.3
H19   1.265   2.349   0.988   -24.7            -35.6            -10.0
H20   1.627   0.580   0.902   -39.9            25.8             -27.6
H21   -1.069  1.880   1.596   -6.3             -9.1             -0.7
H22   -0.150  0.490   2.460   -18.7            33.5             -40.9
H23   -2.308  0.025   0.594   39.0             -9.4             -0.7
H24   0.059   -1.704  1.108   69.4             -20.2            1.3
H25   -2.743  -2.193  -0.161  63.1             -23.8            23.9
H26   -1.247  -3.281  -0.541  7.0              14.7             10.4
H27   -1.052  -3.916  2.033   23.2             -36.4            0.1
H28   -2.813  -3.870  1.905   -44.4            -21.5            16.8
H29   -2.615  -1.423  2.553   47.4             -8.6             2.9
H30   -1.061  -1.914  3.308   60.1             4.2              90.0
H31   -1.162  0.252   -1.617  -118.3           10.8             -115.8
H32   0.033   -0.771  -1.110  7.8              18.9             -3.3

Bond to hydrogen, length, relaxed length, force on H away from its neighbour:
C1–H13 1.233 1.095 -65.2
C1–H14 1.037 1.095 45.9
C1–H15 1.080 1.086 14.0
C3–H16 0.976 1.099 118.1
C3–H17 1.121 1.098 -20.3
C4–H18 0.983 1.093 110.7
C5–H19 1.167 1.088 -44.0
C5–H20 1.184 1.094 -51.7
C6–H21 1.092 1.092 -4.0
C6–H22 1.195 1.090 -54.5
C7–H23 1.161 1.094 -40.1
C8–H24 1.019 1.095 71.1
C9–H25 1.229 1.091 -71.5
C9–H26 1.100 1.088 -13.6
C10–H27 1.044 1.088 38.5
C10–H28 1.028 1.088 50.1
C11–H29 1.169 1.091 -46.0
C11–H30 0.981 1.088 108.2
C12–H31 0.947 1.089 165.1
C12–H32 1.112 1.095 -11.0